Calculated positions (Å), relaxed molecules. Atoms in the order of the SMILES, hydrogens last

19
C7H9NO2
O -1.64 -1.03 2.23
C -2.05 -0.37 1.31
O -3.36 -0.34 0.97
C -1.23 0.51 0.41
C 0.28 0.32 0.61
C 1.04 1.36 -0.17
C 1.68 1.07 -1.31
N 1.72 -0.22 -1.83
C 1.37 -1.26 -0.97
C 0.73 -1.05 0.18
H -3.81 -0.91 1.61
H -1.50 0.31 -0.62
H -1.52 1.54 0.62
H 0.48 0.44 1.68
H 1.04 2.38 0.18
H 2.19 1.82 -1.89
H 2.43 -0.41 -2.52
H 1.66 -2.25 -1.31
H 0.49 -1.90 0.81

SMILES: O=C(O)CC1C=CNC=C1

---

24
C9H11N3O
C -0.14 -0.11 -4.13
O -0.56 -0.95 -3.08
C -0.30 -0.54 -1.81
C 0.34 0.65 -1.49
C 0.54 0.97 -0.15
C 0.13 0.13 0.87
C 0.37 0.49 2.31
C 1.32 -0.47 3.01
N -0.89 0.46 3.11
N -1.79 1.17 2.64
N -2.68 1.78 2.28
C -0.53 -1.06 0.53
C -0.74 -1.39 -0.80
H -0.62 0.86 -4.08
H -0.42 -0.61 -5.05
H 0.95 0.02 -4.12
H 0.68 1.33 -2.26
H 1.03 1.91 0.10
H 0.78 1.50 2.36
H 2.28 -0.46 2.50
H 1.46 -0.18 4.05
H 0.92 -1.48 2.98
H -0.88 -1.72 1.31
H -1.25 -2.31 -1.07

SMILES: COc1ccc([C@H](C)N=[N+]=[N-])cc1

---

34
C13H17BO3
C -5.23 -1.30 0.01
O -4.16 -1.48 -0.89
C -2.92 -1.12 -0.44
C -1.88 -1.29 -1.36
C -0.59 -0.95 -1.00
C -0.29 -0.45 0.27
C 1.13 -0.07 0.63
C 2.04 -1.26 0.44
C 3.23 -1.22 -0.16
C 3.84 0.05 -0.66
C 3.15 1.27 -0.06
C 1.63 1.16 -0.16
B 0.87 2.50 0.26
O 1.53 3.61 0.69
O -0.48 2.64 0.21
C -1.34 -0.30 1.17
C -2.65 -0.63 0.83
H -5.11 -1.92 0.90
H -6.12 -1.62 -0.53
H -5.34 -0.26 0.30
H -2.11 -1.67 -2.34
H 0.22 -1.09 -1.72
H 1.13 0.18 1.70
H 1.66 -2.21 0.81
H 3.79 -2.13 -0.28
H 4.91 0.06 -0.42
H 3.78 0.09 -1.75
H 3.51 2.17 -0.57
H 3.44 1.36 0.99
H 1.38 0.97 -1.22
H 2.48 3.49 0.71
H -0.92 1.82 -0.04
H -1.14 0.09 2.16
H -3.44 -0.50 1.55

SMILES: COc1ccc([C@H]2C=CCC[C@@H]2B(O)O)cc1